## Geometry (calculated, isolated molecules, Å, at the energy minimum)

30
C12H16N2
C -1.6941 -0.4959 -0.0813
H -2.3670 0.9818 2.0931
H 2.4332 0.1409 -1.2654
N 0.5551 -0.3716 -2.0175
C -1.5154 0.6484 -1.0845
H 2.4479 -1.0701 -2.5539
C -0.8960 -0.2831 1.1746
H -0.0241 1.6481 -2.2746
H -1.3864 -1.4307 -0.5483
H -2.7518 -0.5825 0.1724
H 0.5161 1.1822 -0.6615
H 0.4673 -1.6976 -3.6217
H 0.7565 -1.4799 0.5310
H 2.1812 0.6389 -2.9504
C 1.3899 0.4257 4.6635
C 1.1201 -0.6333 2.4693
C -0.6456 0.7688 3.3432
N 2.0170 0.6226 5.6174
H -1.0327 1.3968 4.1323
C 0.3659 -0.8602 1.3269
H 2.0955 -1.0835 2.5843
C -0.0698 0.8458 -1.5188
H -0.0036 -0.0384 -4.0430
H -2.1527 0.4641 -1.9507
H -1.8619 1.5838 -0.6393
C -0.0521 -0.8120 -3.2602
C 0.6148 0.1848 3.4812
C -1.3879 0.5320 2.1957
H -1.0963 -1.0753 -3.1036
C 1.9767 -0.1505 -2.2105
SMILES: CN(C)CCCc1ccc(C#N)cc1

32
C11H18O3
H -3.8965 -2.3106 -0.0181
H -0.5626 2.7345 -0.2692
H 4.0113 1.5820 -1.1091
C 1.9164 1.3763 -0.5563
C -2.6410 -3.1559 1.6801
H -0.4301 -1.7427 -0.9055
H -2.4478 -3.2176 -0.4966
C 3.2150 -0.0191 -2.2005
O 0.0824 0.4622 1.2110
H 2.3581 -0.6344 -2.4297
H 2.3762 3.4482 -0.6637
H -0.4881 -2.9149 1.3667
C 0.0224 0.0755 0.0663
C -0.9829 -0.9189 -0.4476
H 4.1431 -0.2313 -2.7100
C -2.8808 -2.5730 0.2698
H 0.4809 2.3651 1.6396
C -1.3336 -2.3356 1.7422
H -3.3747 -2.7811 2.3916
H -1.0553 -1.8656 2.6809
C -1.9070 -1.4295 0.6311
H 1.2770 2.8888 -1.9265
H -2.4508 -0.5993 1.0831
H 0.1355 4.3472 -0.2910
H 2.1032 1.2742 0.5131
H -1.5379 -0.4388 -1.2572
H -2.5709 -4.2363 1.7772
O 0.6050 3.2771 1.3536
O 0.8443 0.4786 -0.9108
C 3.1385 0.9746 -1.3193
C 0.3385 3.3090 -0.0328
C 1.5123 2.8112 -0.8624
SMILES: C=C[C@@H](CCO)OC(=O)CC1CCC1

33
C12H13FN4OS2
H 1.0287 -0.0979 1.6340
C -1.2812 -1.0937 0.7221
N -0.5434 0.9337 -0.3873
N 0.3347 -0.1813 2.3600
H 0.1873 -2.6837 0.8462
H 3.8268 -1.4841 0.3806
H 1.2178 2.4125 0.7551
C -2.7635 0.2691 -0.8763
H -3.3385 -1.4706 1.3067
C -0.9594 -0.4959 2.1099
H -3.5991 -0.3990 -0.7379
N -2.9535 1.2900 -1.7243
C -1.9448 2.1289 -1.8937
C 2.4012 1.2458 -0.5431
C -0.7363 1.9504 -1.2082
C 1.7231 2.5336 -0.2005
H -2.0872 2.9607 -2.5716
H -0.4225 -2.3726 -0.7844
H 0.7500 -1.2746 -0.0683
S 0.5592 3.1232 -1.4413
O -1.8375 -0.3374 2.9387
C -2.4943 -2.0042 0.8794
S 2.7872 0.8343 -2.1827
F 4.1024 -1.4621 -2.3928
H -2.2457 -2.8215 1.5542
C -0.1112 -1.9022 0.1486
H -2.7750 -2.4308 -0.0834
N 2.7845 0.3866 0.3529
C -1.5595 0.0737 -0.2098
C 3.5398 -0.5894 -1.5698
C 3.4465 -0.6770 -0.2229
H 0.5050 0.3010 3.2248
H 2.4584 3.3345 -0.1146
SMILES: CC(C)(C(N)=O)c1cncc(SCc2ncc(F)s2)n1

19
C7H12
H 1.0457 -0.8624 -1.2543
H -0.6297 -3.5179 0.2805
C 0.5348 0.6314 1.0626
C 1.0245 1.7258 0.4735
C -0.8143 -2.5556 0.7377
H 0.2626 -2.4036 -1.6403
C 0.0949 -1.3971 -1.2635
H -0.5597 -0.8707 -1.9615
H 1.0924 2.6001 -1.4751
H 0.1708 3.5266 -0.3082
C 0.4007 2.5121 -0.6364
H -1.2577 -2.5476 1.7243
H -1.3227 -0.2129 1.6644
C -0.5118 -1.4193 0.1070
H -1.3651 0.5357 0.0751
H 1.1266 0.1699 1.8456
H -0.5164 2.0609 -1.0059
C -0.7541 -0.0728 0.7436
H 1.9786 2.0974 0.8309
SMILES: C=C(C)C/C=C\C

41
C12H19ClN4O4S
H 2.9134 -1.3306 0.5409
C -1.4383 1.9470 0.4682
O 1.1385 -3.3240 0.0927
H 3.6587 -3.9787 1.1314
Cl 1.9647 0.3596 -1.3586
O 1.9452 3.9119 1.7766
C -0.1378 1.8185 -0.3383
C 1.2907 -0.2861 1.5441
C 2.3191 -1.4024 1.4489
H 1.7969 0.6716 1.4560
H -3.3382 2.7388 -1.4754
C -3.1326 1.6668 -1.4599
C 2.8553 -4.0976 1.8533
H -0.3010 2.2217 -1.3404
C -2.6837 1.2476 -0.0684
S 1.5337 -3.0035 1.4384
H 1.6919 4.2975 2.6180
O 0.5685 -3.0351 2.4969
H 3.1887 -3.8910 2.8660
C -1.5855 0.0936 -2.4333
H -4.0684 1.1418 -1.6858
N -2.1080 1.4033 -2.4878
C -1.9803 -1.0671 -3.1287
H 0.0905 -2.3225 -1.2351
C 0.9581 2.6393 0.2808
H 1.8822 2.7926 -0.2679
H -2.4875 1.5900 -3.4048
N -0.4839 -1.6807 -1.7681
H -3.5052 1.4776 0.6132
H 0.7799 -0.3325 2.5035
H -1.6401 3.0164 0.5513
H -2.5598 0.1656 -0.0326
H 2.4362 -5.0989 1.7869
H -1.2525 1.5969 1.4839
O 0.2848 -0.4536 0.5521
H 2.9669 -1.3750 2.3262
C 0.2677 0.3497 -0.5794
H -2.7214 -1.1621 -3.9050
N -1.3006 -2.1371 -2.7209
C -0.6054 -0.3494 -1.5611
N 0.7991 3.1801 1.4225
SMILES: CS(=O)(=O)CCO[C@@]1(Cl)c2[nH]ncc2NCCC[C@H]1/C=N/O

41
C12H19ClN4O4S
H 0.4928 5.5641 0.1906
N 2.8521 -0.2032 -1.6845
O -2.0179 -0.1498 2.4110
H -0.2338 2.1545 1.7866
C 1.3426 0.6666 0.1364
H 0.6178 -1.9823 0.7038
C 0.1889 -1.5357 2.7844
N 0.0828 3.9809 1.0755
H -1.6316 -2.1660 0.5040
H -3.1285 -2.5454 1.4163
H -0.7900 2.8723 -1.4715
O 0.5821 4.6428 -0.0616
H 1.3885 -2.1863 -3.6156
C -1.5559 0.8918 -1.0486
H -1.6778 -3.5544 1.6539
O 0.5238 0.0464 1.0499
H 1.9696 -1.3064 1.6371
N -0.5148 -1.3690 -1.4978
H 3.6843 0.2747 -1.3877
C 1.6476 -1.4994 -2.8266
H -1.6114 0.6371 0.0095
S -1.5951 -1.4747 2.7590
H 1.4841 2.6140 -0.6924
O -2.0350 -2.0603 3.9915
Cl 2.9455 1.0866 0.9637
H 0.4614 -0.7992 3.5411
H -1.4319 -0.1067 -2.9446
C -2.0408 -2.5529 1.4361
C 0.1623 2.7134 0.9501
N 2.8785 -1.0007 -2.7561
C 0.6954 1.9997 -0.2607
H 0.0808 1.5976 -2.2820
H -2.4978 -0.8838 -1.7728
C 0.8913 -1.2585 1.4725
H -2.4924 1.3947 -1.2944
C -1.5370 -0.3796 -1.8869
H 0.4512 -2.5278 3.1501
H -0.7216 -2.2343 -1.9794
C 1.6592 -0.1960 -1.0443
C 0.8291 -1.0293 -1.7776
C -0.3984 1.8644 -1.3378
SMILES: CS(=O)(=O)CCO[C@@]1(Cl)c2[nH]ncc2NCCC[C@H]1/C=N\O